Relaxed molecules, calculated positions (Å). Atoms in the order of the SMILES, hydrogens last

# CC(=O)NC(=N)CC(N)=O

19
CC(=O)NC(=N)CC(N)=O
C -1.672 1.646 2.003
C -1.041 0.289 1.820
O -1.277 -0.647 2.560
N -0.156 0.216 0.773
C 0.531 -0.931 0.358
N 0.469 -2.095 0.861
C 1.461 -0.677 -0.807
C 0.798 0.070 -1.945
N 0.762 -0.571 -3.131
O 0.335 1.192 -1.793
H -1.791 2.174 1.059
H -1.034 2.243 2.654
H -2.635 1.517 2.486
H -0.086 1.006 0.144
H -0.168 -2.091 1.655
H 2.286 -0.050 -0.465
H 1.858 -1.641 -1.112
H 0.293 -0.127 -3.899
H 1.066 -1.521 -3.222

Bonds of each atom but hydrogen, with their lengths:
C1: C2 1.508, H11 1.088, H12 1.090, H13 1.085
C2: C1 1.508, O3 1.216, N4 1.373
O3: C2 1.216
N4: C2 1.373, C5 1.400, H14 1.012
C5: N4 1.400, N6 1.270, C7 1.512
N6: C5 1.270, H15 1.018
C7: C5 1.512, C8 1.514, H16 1.091, H17 1.086
C8: C7 1.514, N9 1.349, O10 1.223
N9: C8 1.349, H18 1.003, H19 1.002
O10: C8 1.223

Double bonds: C2=O3, C5=N6, C8=O10

# C[S@](=O)C[C@@H](O)[C@H](O)C=O

20
C[S@](=O)C[C@@H](O)[C@H](O)C=O
C -2.058 1.805 0.826
S -1.724 0.203 1.558
O -0.768 0.447 2.681
C -0.738 -0.489 0.207
C 0.678 0.073 0.201
O 1.430 -0.414 1.286
C 1.429 -0.326 -1.071
O 0.803 0.228 -2.193
C 1.524 -1.826 -1.203
O 1.114 -2.389 -2.194
H -2.695 1.668 -0.046
H -1.127 2.299 0.558
H -2.581 2.381 1.585
H -0.709 -1.565 0.384
H -1.260 -0.290 -0.730
H 0.640 1.166 0.207
H 0.944 -0.146 2.081
H 2.453 0.052 -0.960
H 0.667 -0.505 -2.810
H 1.979 -2.372 -0.368

Bonds of each atom but hydrogen, with their lengths:
C1: S2 1.793, H11 1.089, H12 1.087, H13 1.087
S2: C1 1.793, O3 1.495, C4 1.810
O3: S2 1.495
C4: S2 1.810, C5 1.523, H14 1.091, H15 1.091
C5: C4 1.523, O6 1.407, C7 1.530, H16 1.094
O6: C5 1.407, H17 0.970
C7: C5 1.530, O8 1.399, C9 1.509, H18 1.097
O8: C7 1.399, H19 0.968
C9: C7 1.509, O10 1.211, H20 1.097
O10: C9 1.211

Double bonds: S2=O3, C9=O10

C5 [C@@H]: H16, O6, C7 clockwise seen from C4
C7 [C@H]: H18, O8, C9 anticlockwise seen from C5

# COC[SiH2]CC(C)(C)C

27
COC[SiH2]CC(C)(C)C
C 3.011 -0.025 3.124
O 1.841 -0.164 2.350
C 1.199 1.084 2.140
Si -0.368 0.783 1.140
C 0.106 -0.066 -0.459
C -0.977 -0.381 -1.505
C -1.634 0.906 -2.001
C -2.043 -1.300 -0.912
C -0.319 -1.089 -2.688
H 3.445 -1.015 3.240
H 3.732 0.632 2.628
H 2.781 0.389 4.111
H 0.959 1.560 3.101
H 1.870 1.773 1.607
H -1.298 -0.033 1.947
H -0.994 2.107 0.913
H 0.608 -0.995 -0.166
H 0.882 0.552 -0.926
H -2.155 1.424 -1.196
H -2.360 0.687 -2.785
H -0.888 1.589 -2.412
H -2.567 -0.823 -0.082
H -1.595 -2.222 -0.538
H -2.783 -1.564 -1.667
H -1.056 -1.331 -3.457
H 0.154 -2.018 -2.367
H 0.447 -0.458 -3.140

Bonds of each atom but hydrogen, with their lengths:
C1: O2 1.410, H10 1.087, H11 1.094, H12 1.095
O2: C1 1.410, C3 1.419
C3: O2 1.419, Si4 1.883, H13 1.099, H14 1.100
Si4: C3 1.883, C5 1.871, H15 1.477, H16 1.482
C5: Si4 1.871, C6 1.538, H17 1.096, H18 1.096
C6: C5 1.538, C7 1.528, C8 1.527, C9 1.528
C7: C6 1.528, H19 1.090, H20 1.091, H21 1.092
C8: C6 1.527, H22 1.091, H23 1.091, H24 1.090
C9: C6 1.528, H25 1.092, H26 1.091, H27 1.091

# COCC/C=C\c1ccccc1

26
COCC/C=C\c1ccccc1
C -3.120 1.537 1.224
O -2.052 0.948 0.518
C -2.372 0.752 -0.842
C -1.173 0.152 -1.552
C -0.005 1.086 -1.624
C 1.200 0.932 -1.061
C 1.649 -0.167 -0.187
C 2.927 -0.704 -0.371
C 3.389 -1.741 0.430
C 2.582 -2.249 1.443
C 1.320 -1.704 1.653
C 0.855 -0.669 0.848
H -3.380 2.512 0.801
H -4.008 0.898 1.202
H -2.797 1.668 2.251
H -2.647 1.712 -1.301
H -3.235 0.082 -0.928
H -0.899 -0.785 -1.071
H -1.490 -0.085 -2.571
H -0.153 1.969 -2.238
H 1.955 1.679 -1.288
H 3.558 -0.308 -1.156
H 4.376 -2.150 0.266
H 2.938 -3.053 2.071
H 0.696 -2.080 2.452
H -0.115 -0.230 1.033

Bonds of each atom but hydrogen, with their lengths:
C1: O2 1.409, H13 1.094, H14 1.094, H15 1.085
O2: C1 1.409, C3 1.411
C3: O2 1.411, C4 1.517, H16 1.099, H17 1.096
C4: C3 1.517, C5 1.497, H18 1.088, H19 1.093
C5: C4 1.497, C6 1.339, H20 1.086
C6: C5 1.339, C7 1.474, H21 1.086
C7: C6 1.474, C8 1.398, C12 1.398
C8: C7 1.398, C9 1.389, H22 1.082
C9: C8 1.389, C10 1.391, H23 1.081
C10: C9 1.391, C11 1.391, H24 1.081
C11: C10 1.391, C12 1.391, H25 1.081
C12: C7 1.398, C11 1.391, H26 1.081

Double bond: C5=C6
Aromatic bonds: C7:C8, C7:C12, C8:C9, C9:C10, C10:C11, C11:C12

C5=C6 Z: C4 and C7 on the same side

# C[Si](C)(C)[C@H]1N[C@@H]1Cc1ccccc1

33
C[Si](C)(C)[C@H]1N[C@@H]1Cc1ccccc1
C -0.856 1.458 1.620
Si -0.133 -0.154 2.225
C -1.484 -1.418 2.493
C 0.803 0.113 3.818
C 1.031 -0.789 0.913
N 1.319 -2.244 0.718
C 0.519 -1.526 -0.270
C 1.134 -1.313 -1.630
C 0.517 -0.116 -2.299
C -0.623 -0.253 -3.092
C -1.244 0.859 -3.650
C -0.730 2.131 -3.421
C 0.408 2.281 -2.635
C 1.024 1.165 -2.080
H -1.398 1.315 0.684
H -1.544 1.885 2.352
H -0.070 2.191 1.435
H -2.196 -1.049 3.233
H -1.090 -2.364 2.869
H -2.043 -1.622 1.578
H 0.149 0.493 4.603
H 1.249 -0.817 4.172
H 1.608 0.835 3.679
H 1.920 -0.193 0.722
H 0.707 -2.790 1.314
H -0.546 -1.738 -0.288
H 2.209 -1.175 -1.498
H 0.990 -2.205 -2.242
H -1.025 -1.242 -3.275
H -2.125 0.733 -4.264
H -1.209 2.997 -3.854
H 0.817 3.266 -2.457
H 1.910 1.288 -1.471

Bonds of each atom but hydrogen, with their lengths:
C1: Si2 1.867, H15 1.091, H16 1.092, H17 1.091
Si2: C1 1.867, C3 1.869, C4 1.867, C5 1.865
C3: Si2 1.869, H18 1.091, H19 1.092, H20 1.091
C4: Si2 1.867, H21 1.090, H22 1.090, H23 1.090
C5: Si2 1.865, N6 1.496, C7 1.485, H24 1.087
N6: C5 1.496, C7 1.460, H25 1.014
C7: C5 1.485, N6 1.460, C8 1.508, H26 1.086
C8: C7 1.508, C9 1.504, H27 1.092, H28 1.091
C9: C8 1.504, C10 1.395, C14 1.395
C10: C9 1.395, C11 1.391, H29 1.083
C11: C10 1.391, C12 1.391, H30 1.081
C12: C11 1.391, C13 1.391, H31 1.080
C13: C12 1.391, C14 1.390, H32 1.081
C14: C9 1.395, C13 1.390, H33 1.082

Aromatic bonds: C9:C10, C9:C14, C10:C11, C11:C12, C12:C13, C13:C14

# C=C[C@H]1COC(=O)[C@@H]1C=O

18
C=C[C@H]1COC(=O)[C@@H]1C=O
C -2.388 -0.783 0.927
C -1.059 -0.763 0.981
C -0.212 0.270 0.312
C 0.763 0.963 1.265
O 1.887 1.373 0.468
C 1.954 0.644 -0.664
O 2.839 0.745 -1.461
C 0.740 -0.274 -0.744
C 0.198 -0.303 -2.155
O -0.931 0.014 -2.432
H -2.936 -0.033 0.373
H -2.958 -1.557 1.421
H -0.529 -1.535 1.530
H -0.853 1.013 -0.164
H 0.351 1.852 1.734
H 1.123 0.280 2.037
H 1.095 -1.282 -0.502
H 0.916 -0.622 -2.926

Bonds of each atom but hydrogen, with their lengths:
C1: C2 1.330, H11 1.082, H12 1.081
C2: C1 1.330, C3 1.494, H13 1.085
C3: C2 1.494, C4 1.529, C8 1.522, H14 1.091
C4: C3 1.529, O5 1.438, H15 1.086, H16 1.092
O5: C4 1.438, C6 1.348
C6: O5 1.348, O7 1.195, C8 1.524
O7: C6 1.195
C8: C3 1.522, C6 1.524, C9 1.512, H17 1.096
C9: C8 1.512, O10 1.205, H18 1.101
O10: C9 1.205

Double bonds: C1=C2, C6=O7, C9=O10